A distorted molecule, calculated positions (Å) and forces (kcal/mol/Å, ±0.2). Atoms in the order of the SMILES, hydrogens last

CS[C@@H]1C=CCC[C@H]1C=O:

Energy above the relaxed shape: 61.1 kcal/mol

atom x y z Fx Fy Fz
C1 1.345 -2.436 1.611 0.8 -0.9 -1.2
S2 1.816 -0.773 1.102 -5.2 1.4 0.3
C3 0.658 -0.537 -0.284 -4.3 -3.1 -12.5
C4 1.191 0.568 -1.144 -1.2 1.3 1.0
C5 0.631 1.780 -1.204 1.8 -1.0 -0.9
C6 -0.574 2.190 -0.414 0.7 0.4 -0.3
C7 -0.923 1.179 0.674 20.3 16.2 28.0
C8 -0.777 -0.249 0.169 23.6 52.9 69.2
C9 -1.807 -0.289 -0.784 239.2 -278.4 -28.5
O10 -2.713 0.089 -1.228 -271.1 172.8 -82.8
H11 2.006 -2.715 2.428 0.2 0.3 0.5
H12 1.479 -3.141 0.793 -0.4 0.5 0.2
H13 0.318 -2.472 1.968 -0.3 -0.1 0.2
H14 0.685 -1.473 -0.851 -4.2 1.6 -0.2
H15 2.078 0.348 -1.723 -0.2 -0.2 0.3
H16 1.063 2.518 -1.869 -0.4 0.2 0.1
H17 -1.420 2.318 -1.095 0.1 1.4 -0.3
H18 -0.393 3.168 0.035 -0.8 -0.6 0.0
H19 -1.939 1.345 1.028 -0.1 0.0 1.0
H20 -0.248 1.302 1.522 -0.4 4.9 1.8
H21 -1.036 -0.956 0.965 -3.9 0.4 -5.0
H22 -1.508 -1.486 -1.527 5.9 30.0 29.3